**Geometry, computed (isolated molecules, Å, at the energy minimum)**

22
C8H9N3O2
C 0.292 0.185 -1.657
H -1.667 -2.837 0.001
N -1.253 1.938 -2.229
C 1.430 0.070 0.591
H -1.572 3.373 -0.793
C -1.033 2.462 -1.021
H 2.232 -0.446 0.068
H -1.781 -1.509 1.124
N -1.229 -2.176 0.616
C 0.511 0.736 -0.397
C 0.115 -2.070 0.579
O 0.148 0.201 3.279
H 1.872 0.806 1.262
O 0.837 -2.773 -0.102
N -0.313 -0.319 2.293
C -0.589 0.818 -2.525
C -0.172 1.907 -0.082
H 1.457 -1.445 2.124
H -0.038 2.388 0.877
H -0.769 0.406 -3.510
H 0.796 -0.724 -1.955
C 0.726 -0.988 1.457
SMILES: NC(=O)[C@@H](Cc1ccncc1)N=O

19
C5H8N2O4
H -2.074 -0.879 -0.072
C 0.625 -1.388 -1.006
C -1.510 0.664 1.154
H -2.786 -0.868 1.516
N 1.565 1.354 -0.918
H -0.686 2.317 0.119
O 2.177 2.360 -0.663
H 0.475 -1.139 1.084
O 1.652 -1.949 -1.656
C 1.053 -0.706 0.268
H -0.986 0.921 -0.936
H 1.290 -2.353 -2.455
C 0.815 0.805 0.251
H 2.106 -0.907 0.447
N -2.264 -0.403 0.794
H 1.206 1.252 1.165
C -0.639 1.232 0.048
O -1.510 1.141 2.273
O -0.511 -1.455 -1.411
SMILES: NC(=O)C[C@@H](CC(=O)O)N=O

20
C5H10N2O3
N -0.022 -0.150 -2.602
H 2.234 -0.157 -1.295
H 2.642 -0.853 1.010
C 0.137 0.201 -1.156
H -2.854 -0.915 1.328
H 1.122 1.484 1.155
H 0.939 -0.714 1.414
O -0.811 1.478 1.192
C 1.731 -0.304 0.777
C -1.138 -0.247 -0.462
H 0.268 1.280 -1.082
H -1.992 -0.023 -1.107
C 1.400 -0.520 -0.693
O 0.547 0.616 -3.339
N -2.339 -0.112 1.632
H -1.139 -1.329 -0.311
H 1.289 -1.592 -0.884
O 1.980 1.047 1.087
C -1.391 0.459 0.854
H -2.604 0.353 2.481
SMILES: NC(=O)C[C@@H](CCO)N=O

16
C4H6F2N2O2
C 1.740 -0.132 0.716
C -0.687 0.299 0.148
H 2.760 0.244 0.679
N 0.968 2.130 0.817
O -0.543 -0.181 -2.191
F 1.427 -0.374 2.017
C 0.730 0.821 0.119
O -0.029 2.725 1.125
H -1.999 -2.144 -1.730
H -2.041 -1.901 -0.020
H -1.366 1.152 0.150
H 1.030 1.017 -0.915
C -0.981 -0.505 -1.105
H -0.877 -0.270 1.057
N -1.813 -1.561 -0.934
F 1.683 -1.320 0.067
SMILES: NC(=O)C[C@@H](N=O)C(F)F

13
C3H6N2O2
C 0.220 -0.073 -0.662
O 0.014 0.829 2.740
C 0.286 -0.531 0.785
N 0.173 -1.347 -1.487
H -0.652 -0.995 1.090
C 0.578 0.634 1.695
H 1.179 0.367 -0.953
H -0.897 1.156 -1.823
H 1.085 -1.267 0.895
O -0.809 -1.435 -2.174
H -1.723 0.476 -0.595
H 1.375 1.315 1.346
N -0.828 0.870 -0.856
SMILES: N[C@@H](CC=O)N=O